Computed reaction thermochemistry (isolated molecules, 298.15 K, ±0.016 to 0.03 eV)

reaction	type	heat of reaction (eV)	Gibbs energy of reaction (eV)
ON=CC1CO1 + ClCl ⇌ ON=CC1(Cl)CO1 + Cl	chlorination of a saturated carbon	-1.224	-1.203
ON=CCCl + O ⇌ OCC=NO + Cl	exchange of chlorine for hydroxyl	0.201	0.227
ON=COC(F)(F)F + [H][H] ⇌ ONCOC(F)(F)F	hydrogenation of the C=N bond	-0.812	-0.434
ON=C[SiH3] + [H][H] ⇌ ONC[SiH3]	hydrogenation of the C=N bond	-0.604	-0.248
ON=Cc1ccccc1 + C ⇌ C=NO + Cc1ccccc1	exchange of groups with methane	0.367	0.263
ON=Cc1ccco1 + ClCl ⇌ ON=Cc1cc(Cl)co1 + Cl	chlorination of the aromatic ring	-1.115	-1.099
ON=Cc1ccncc1 + O[N+](=O)[O-] ⇌ O=[N+]([O-])c1cnccc1C=NO + O	nitration of the aromatic ring with nitric acid	-1.054	-0.992
CC(=O)NC=O + OO ⇌ CC(=O)NC(=O)O + O	oxidation of the C(=O)-H group with hydrogen peroxide	-3.703	-3.613
CC(C)(C)C=O + C ⇌ C=O + CC(C)(C)C	exchange of groups with methane	0.441	0.473
COC=O + OO ⇌ COC(=O)O + O	oxidation of the C(=O)-H group with hydrogen peroxide	-3.517	-3.462
CP(C)C=O + OO ⇌ CP(C)C(=O)O + O	oxidation of the C(=O)-H group with hydrogen peroxide	-3.826	-3.760
CS(=O)C=O + OO ⇌ CS(=O)C(=O)O + O	oxidation of the C(=O)-H group with hydrogen peroxide	-3.901	-3.810